Tautomeric equilibria (computed, gas phase, 298.15 K, ±1.5 kJ/mol)

{"tautomer_a": "OCC=CS", "tautomer_b": "OCCC=S", "delta_h_a_to_b_kj_per_mol": 4, "delta_g_a_to_b_kj_per_mol": 4}
{"tautomer_a": "SC=C1CCC1", "tautomer_b": "S=CC1CCC1", "delta_h_a_to_b_kj_per_mol": 4, "delta_g_a_to_b_kj_per_mol": 6}
{"tautomer_a": "SC=Cc1ccccc1", "tautomer_b": "S=CCc1ccccc1", "delta_h_a_to_b_kj_per_mol": 14, "delta_g_a_to_b_kj_per_mol": 15}
{"tautomer_a": "C=C(O)C=[N+](C)[O-]", "tautomer_b": "CC(=O)C=[N+](C)[O-]", "delta_h_a_to_b_kj_per_mol": -17, "delta_g_a_to_b_kj_per_mol": -21}
{"tautomer_a": "C=C(O)CC=[N+](C)[O-]", "tautomer_b": "CC(=O)CC=[N+](C)[O-]", "delta_h_a_to_b_kj_per_mol": -33, "delta_g_a_to_b_kj_per_mol": -38}
{"tautomer_a": "C=C(O)C=C[NH+](C)[O-]", "tautomer_b": "CC(=O)CC=[N+](C)[O-]", "delta_h_a_to_b_kj_per_mol": -128, "delta_g_a_to_b_kj_per_mol": -135}
{"tautomer_a": "CC(=O)C=C[NH+](C)[O-]", "tautomer_b": "CC(=O)CC=[N+](C)[O-]", "delta_h_a_to_b_kj_per_mol": -117, "delta_g_a_to_b_kj_per_mol": -117}
{"tautomer_a": "CC(O)=CC=[N+](C)[O-]", "tautomer_b": "CC(=O)CC=[N+](C)[O-]", "delta_h_a_to_b_kj_per_mol": 12, "delta_g_a_to_b_kj_per_mol": 7}